Computed electron affinities of radicals (gas phase, 298.15 K, ±2 kJ/mol):

radical,anion,electron affinity (kJ/mol)
COCNC(=O)[C](N)CN,COCNC(=O)[C-](N)CN,122.5
CN(C)CC[O],CN(C)CC[O-],177.0
COC[N]C(=O)C(N)CN,COC[N-]C(=O)C(N)CN,300.9